Torsional profiles (computed, gas phase, the rest relaxed at each angle, atoms numbered as in the SMILES, hydrogens last, machine-learned potential, ±0.4 kJ/mol)

**C=C(c1ccc(Cl)cc1)[C@@H]1CO1**

C1-C2-C3-C4 angle (degrees)  torsional energy (kJ/mol)
0                            4.0
30                           0.0
60                           4.7
90                           10.0
120                          5.9
150                          4.8
180                          4.1
210                          0.0
240                          4.8
270                          10.0
300                          5.9
330                          4.8

**C=C/C=C/C(C)=O**

C1-C2-C3-C4 angle (degrees)  torsional energy (kJ/mol)
0                            14.2
30                           12.9
60                           17.8
90                           27.3
120                          23.1
150                          6.9
180                          0.0
210                          6.9
240                          23.1
270                          27.3
300                          17.8
330                          12.9

**O=C1CC[C@@H](c2ccncc2)N1**

C4-C5-C6-C7 angle (degrees)  torsional energy (kJ/mol)
0                            11.5
30                           8.9
60                           1.5
90                           0.3
120                          4.8
150                          10.4
180                          11.5
210                          8.3
240                          1.5
270                          0.1
300                          4.8
330                          10.7

**Cc1ccc(/N=C/C=C/[SiH3])cc1**

C4-C5-N6-C7 angle (degrees)  torsional energy (kJ/mol)
0                            4.2
30                           0.5
60                           2.2
90                           7.1
120                          2.6
150                          0.2
180                          4.2
210                          0.2
240                          2.6
270                          7.1
300                          2.2
330                          0.5